**Computed reaction thermochemistry (gas phase, 298.15 K, from a machine-learned potential, ±0.6 kcal/mol)**

{"reaction": "C1CC2SCC2S1 + OO -> O=S1CC2SCCC21 + O", "reaction_enthalpy_kcal_per_mol": -53.0, "delta_g_kcal_per_mol": -51.4}
{"reaction": "C1CC2SCC2S1 + OO -> O=S1CCC2SCC21 + O", "reaction_enthalpy_kcal_per_mol": -51.6, "delta_g_kcal_per_mol": -50.0}
{"reaction": "C=C(C)CC(=O)N(C)C + O -> CC(CO)CC(=O)N(C)C", "reaction_enthalpy_kcal_per_mol": -9.1, "delta_g_kcal_per_mol": 3.2}
{"reaction": "C=C(C)CC(=O)N(C)C + Br -> CC(CBr)CC(=O)N(C)C", "reaction_enthalpy_kcal_per_mol": -17.1, "delta_g_kcal_per_mol": -5.6}
{"reaction": "CC=C=COC(C)=O + O -> CC(=O)O + CC=C=CO", "reaction_enthalpy_kcal_per_mol": 0.2, "delta_g_kcal_per_mol": -0.8}
{"reaction": "CC=C=COC(C)=O + [H][H] -> CCC=COC(C)=O", "reaction_enthalpy_kcal_per_mol": -42.9, "delta_g_kcal_per_mol": -33.8}
{"reaction": "SC1CCC(Br)CC1 + ClCl -> SC1CCC(Br)C(Cl)C1 + Cl", "reaction_enthalpy_kcal_per_mol": -30.6, "delta_g_kcal_per_mol": -29.9}
{"reaction": "SC1CCC(Br)CC1 + ClCl -> SC1CCC(Br)CC1Cl + Cl", "reaction_enthalpy_kcal_per_mol": -30.4, "delta_g_kcal_per_mol": -29.9}
{"reaction": "N#Cc1coc(Br)n1 + C -> C#N + Cc1coc(Br)n1", "reaction_enthalpy_kcal_per_mol": 2.5, "delta_g_kcal_per_mol": 1.9}
{"reaction": "N#Cc1coc(Br)n1 + ClCl -> N#Cc1nc(Br)oc1Cl + Cl", "reaction_enthalpy_kcal_per_mol": -24.1, "delta_g_kcal_per_mol": -23.7}
{"reaction": "CN(C)CN(C)N=O + ClCl -> CN(CCl)CN(C)N=O + Cl", "reaction_enthalpy_kcal_per_mol": -33.4, "delta_g_kcal_per_mol": -33.0}
{"reaction": "CN(C)CN(C)N=O + ClCl -> CN(C)CN(CCl)N=O + Cl", "reaction_enthalpy_kcal_per_mol": -27.7, "delta_g_kcal_per_mol": -27.0}
{"reaction": "NC(=O)C1CN1 + ClCl -> NC(=O)C1(Cl)CN1 + Cl", "reaction_enthalpy_kcal_per_mol": -29.7, "delta_g_kcal_per_mol": -28.5}
{"reaction": "NC(=O)C1CN1 + O -> N + O=C(O)C1CN1", "reaction_enthalpy_kcal_per_mol": 1.8, "delta_g_kcal_per_mol": 2.4}
{"reaction": "CC(CO)CCCl + O -> CC(CO)CCO + Cl", "reaction_enthalpy_kcal_per_mol": 5.1, "delta_g_kcal_per_mol": 6.2}
{"reaction": "CC(CO)CCCl + ClCl -> CC(CCCl)C(O)Cl + Cl", "reaction_enthalpy_kcal_per_mol": -34.1, "delta_g_kcal_per_mol": -32.9}